Relaxed molecules: calculated positions (Å); atoms in the order of the SMILES, hydrogens last

## [N-]=[N+]=NC(=O)CC(=O)NCC=O

{"atoms": ["N", "N", "N", "C", "O", "C", "C", "O", "N", "C", "C", "O", "H", "H", "H", "H", "H", "H"],
 "positions": [[2.931, 2.498, -3.1], [2.812, 1.992, -2.107], [2.773, 1.482, -0.96], [1.676, 0.599, -0.819], [0.872, 0.39, -1.699], [1.676, -0.051, 0.536], [0.324, -0.273, 1.205], [0.25, -0.292, 2.422], [-0.734, -0.489, 0.403], [-2.028, -0.721, 0.976], [-3.063, -0.857, -0.102], [-2.817, -0.767, -1.279], [2.296, 0.51, 1.227], [2.135, -1.035, 0.412], [-0.648, -0.403, -0.601], [-2.325, 0.092, 1.646], [-2.04, -1.628, 1.588], [-4.088, -1.046, 0.255]]}

Bonds of each atom but hydrogen, with their lengths:
N1: N2 1.121
N2: N1 1.121, N3 1.256
N3: N2 1.256, C4 1.415
C4: N3 1.415, O5 1.210, C6 1.503
O5: C4 1.210
C6: C4 1.503, C7 1.525, H13 1.085, H14 1.093
C7: C6 1.525, O8 1.219, N9 1.345
O8: C7 1.219
N9: C7 1.345, C10 1.434, H15 1.011
C10: N9 1.434, C11 1.501, H16 1.095, H17 1.094
C11: C10 1.501, O12 1.206, H18 1.102
O12: C11 1.206

Angles: N1–N2–N3 175°, N2–N3–C4 112°, N3–C4–O5 123°, N3–C4–C6 111°, O5–C4–C6 126°, C4–C6–C7 117°, C6–C7–O8 120°, C6–C7–N9 117°, O8–C7–N9 123°, C7–N9–C10 120°, N9–C10–C11 110°, C10–C11–O12 124°

## C[S@](=O)CC[C@@H](S)Cl

{"atoms": ["C", "S", "O", "C", "C", "C", "S", "Cl", "H", "H", "H", "H", "H", "H", "H", "H", "H"],
 "positions": [[-0.225, -1.984, -2.08], [-0.556, -1.559, -0.369], [-1.863, -0.852, -0.35], [0.732, -0.299, -0.228], [0.589, 0.457, 1.087], [-0.502, 1.519, 1.068], [-0.821, 2.221, 2.689], [-0.078, 2.786, -0.138], [-0.36, -1.093, -2.691], [0.789, -2.374, -2.168], [-0.944, -2.748, -2.362], [0.657, 0.372, -1.084], [1.683, -0.833, -0.268], [0.361, -0.238, 1.899], [1.536, 0.941, 1.332], [-1.445, 1.094, 0.734], [0.444, 2.588, 2.932]]}

Bonds of each atom but hydrogen, with their lengths:
C1: S2 1.794, H9 1.089, H10 1.090, H11 1.086
S2: C1 1.794, O3 1.486, C4 1.807
O3: S2 1.486
C4: S2 1.807, C5 1.524, H12 1.090, H13 1.091
C5: C4 1.524, C6 1.523, H14 1.093, H15 1.091
C6: C5 1.523, S7 1.795, Cl8 1.800, H16 1.087
S7: C6 1.795, H17 1.339
Cl8: C6 1.800

Angles: C1–S2–O3 107°, C1–S2–C4 96°, O3–S2–C4 107°, S2–C4–C5 110°, C4–C5–C6 114°, C5–C6–S7 113°, C5–C6–Cl8 109°, S7–C6–Cl8 112°

## O=C(NS)NCO

{"atoms": ["O", "C", "N", "S", "N", "C", "O", "H", "H", "H", "H", "H", "H"],
 "positions": [[0.691, -1.098, 1.185], [0.594, -0.088, 0.507], [1.636, 0.822, 0.46], [1.697, 2.227, -0.45], [-0.517, 0.218, -0.215], [-1.521, -0.814, -0.327], [-1.075, -1.958, -1.004], [2.428, 0.564, 1.023], [1.121, 3.08, 0.416], [-0.422, 0.894, -0.954], [-1.851, -1.064, 0.679], [-2.352, -0.409, -0.897], [-0.429, -2.375, -0.424]]}

Bonds of each atom but hydrogen, with their lengths:
O1: C2 1.220
C2: O1 1.220, N3 1.384, N5 1.360
N3: C2 1.384, S4 1.675, H8 1.005
S4: N3 1.675, H9 1.345
N5: C2 1.360, C6 1.444, H10 1.006
C6: N5 1.444, O7 1.402, H11 1.088, H12 1.086
O7: C6 1.402, H13 0.963

Angles: O1–C2–N3 120°, O1–C2–N5 123°, N3–C2–N5 117°, C2–N3–S4 127°, C2–N5–C6 117°, N5–C6–O7 114°